# Reaction thermochemistry, calculated (gas phase, 298.15 K, ±3 kJ/mol)

reaction: type; reaction enthalpy (kJ/mol); ΔG (kJ/mol)
- C#CCOP(=O)(O)OC + O ⇌ C#CCOP(=O)(O)O + CO: hydrolysis of the phosphate; 13.0; 11.4
- C#CCOP(=O)(O)OC + ClCl ⇌ C#CC(Cl)OP(=O)(O)OC + Cl: chlorination of a saturated carbon; -112.2; -107.6
- CC(=O)c1nccnn1 + C ⇌ CC + O=Cc1nccnn1: exchange of groups with methane; 42.0; 38.9
- CC(=O)c1nccnn1 + ClCl ⇌ CC(=O)c1nncc(Cl)n1 + Cl: chlorination of the aromatic ring; -125.2; -123.0
- OCC1C=CNC=C1 + Br ⇌ OCC1C=CNC(Br)C1: addition of hydrogen bromide to the C=C bond; -66.4; -20.2
- OCC1C=CNC=C1 + BrBr ⇌ OCC1C=CNC(Br)C1Br: addition of bromine to the C=C bond; -106.9; -58.1
- CCCOCO + ClCl ⇌ CCCOC(O)Cl + Cl: chlorination of a saturated carbon; -144.6; -142.2
- CCCOCO + C ⇌ CC + CCOCO: exchange of groups with methane; 10.7; 6.8
- COOC(=O)CC(C)=O + CO ⇌ COOC(=O)CC(C)(O)OC: addition of methanol to the carbonyl group; -51.9; 7.8
- COOC(=O)CC(C)=O + C#N ⇌ COOC(=O)CC(C)(O)C#N: addition of hydrogen cyanide to the carbonyl group; -57.3; -4.9
- NC1CCCN1 + ClCl ⇌ NC1NCCC1Cl + Cl: chlorination of a saturated carbon; -130.9; -128.8
- NC1CCCN1 + ClCl ⇌ NC1CC(Cl)CN1 + Cl: chlorination of a saturated carbon; -134.7; -131.2